**Calculated conformers (gas phase, atoms numbered as in the SMILES, hydrogens last, machine-learned potential, ±0.4 kJ/mol)**

CCC(=O)c1nnon1

conformer,shape,energy above the lowest (kJ/mol)
1,C1-C2-C3-O4 0°; C2-C3-C5-N6 -180°,0.00
2,C1-C2-C3-O4 0°; C2-C3-C5-N6 0°,3.18
3,C1-C2-C3-O4 -98°; C2-C3-C5-N6 -176°,3.81
4,C1-C2-C3-O4 -102°; C2-C3-C5-N6 5°,7.11

CN[C@H](C[C@H]1CCCNC1)[C@H]1C[C@@H]2C[C@@H]([N+](=O)[O-])C[C@@H]2[C@H]1C

conformer,shape,energy above the lowest (kJ/mol)
1,C1-N2-C3-C4 66°; N2-C3-C4-C5 49°; C3-C4-C5-C6 60°; N2-C3-C11-C12 -173°; C14-C15-N16-O17 17°; C4 on C5 equatorial,0.00
2,C1-N2-C3-C4 -117°; N2-C3-C4-C5 60°; C3-C4-C5-C6 70°; N2-C3-C11-C12 -53°; C14-C15-N16-O17 -168°; C4 on C5 equatorial,12.34
3,C1-N2-C3-C4 -77°; N2-C3-C4-C5 164°; C3-C4-C5-C6 97°; N2-C3-C11-C12 -51°; C14-C15-N16-O17 14°; C4 on C5 equatorial,16.07
4,C1-N2-C3-C4 -144°; N2-C3-C4-C5 77°; C3-C4-C5-C6 172°; N2-C3-C11-C12 175°; C14-C15-N16-O17 -169°; C4 on C5 equatorial,18.01
5,C1-N2-C3-C4 84°; N2-C3-C4-C5 -56°; C3-C4-C5-C6 169°; N2-C3-C11-C12 -176°; C14-C15-N16-O17 -169°; C4 on C5 equatorial,19.30

CN[C@H](C[C@H]1CCCNC1)[C@@H]1C[C@H]2C[C@H]([N+](=O)[O-])C[C@H]2[C@@H]1C

conformer,shape,energy above the lowest (kJ/mol)
1,C1-N2-C3-C4 -72°; N2-C3-C4-C5 -180°; C3-C4-C5-C6 -179°; N2-C3-C11-C12 62°; C14-C15-N16-O17 175°; C4 on C5 equatorial,0.00
2,C1-N2-C3-C4 -96°; N2-C3-C4-C5 61°; C3-C4-C5-C6 66°; N2-C3-C11-C12 54°; C14-C15-N16-O17 -57°; C4 on C5 equatorial,4.29
3,C1-N2-C3-C4 -73°; N2-C3-C4-C5 -62°; C3-C4-C5-C6 136°; N2-C3-C11-C12 34°; C14-C15-N16-O17 -17°; C4 on C5 equatorial,4.65
4,C1-N2-C3-C4 66°; N2-C3-C4-C5 79°; C3-C4-C5-C6 168°; N2-C3-C11-C12 -36°; C14-C15-N16-O17 -20°; C4 on C5 equatorial,11.82
5,C1-N2-C3-C4 -149°; N2-C3-C4-C5 88°; C3-C4-C5-C6 180°; N2-C3-C11-C12 -170°; C14-C15-N16-O17 178°; C4 on C5 equatorial,14.63

CN[C@H](C[C@@H]1CCCNC1)[C@H]1C[C@@H]2C[C@H]([N+](=O)[O-])C[C@@H]2[C@H]1C

conformer,shape,energy above the lowest (kJ/mol)
1,C1-N2-C3-C4 70°; N2-C3-C4-C5 56°; C3-C4-C5-C6 43°; N2-C3-C11-C12 -174°; C14-C15-N16-O17 -61°; C4 on C5 equatorial,0.00
2,C1-N2-C3-C4 -131°; N2-C3-C4-C5 62°; C3-C4-C5-C6 -179°; N2-C3-C11-C12 -50°; C14-C15-N16-O17 -58°; C4 on C5 equatorial,1.97
3,C1-N2-C3-C4 -64°; N2-C3-C4-C5 120°; C3-C4-C5-C6 61°; N2-C3-C11-C12 -172°; C14-C15-N16-O17 -57°; C4 on C5 equatorial,4.90
4,C1-N2-C3-C4 60°; N2-C3-C4-C5 50°; C3-C4-C5-C6 -177°; N2-C3-C11-C12 162°; C14-C15-N16-O17 -61°; C4 on C5 equatorial,8.03
5,C1-N2-C3-C4 67°; N2-C3-C4-C5 49°; C3-C4-C5-C6 179°; N2-C3-C11-C12 -173°; C14-C15-N16-O17 -57°,14.87

NC(=O)[C@H]1NCC[C@H]2[C@H]3CCCC[C@H]3CCC[C@H]21

conformer,shape,energy above the lowest (kJ/mol)
1,H19-N1-C2-O3 -165°; N1-C2-C4-N5 6°; C2 on C4 axial; C9 on C8 axial; C17 on C18 equatorial; C8 on C9 equatorial; C15 on C14 axial,0.00
2,H19-N1-C2-O3 10°; N1-C2-C4-N5 -10°,0.83
3,H19-N1-C2-O3 -8°; N1-C2-C4-N5 16°,8.29

NC(=O)[C@H]1NCC[C@H]2[C@@H]3CCCC[C@@H]3CCC[C@H]21

conformer,shape,energy above the lowest (kJ/mol)
1,H19-N1-C2-O3 -171°; N1-C2-C4-N5 14°; C2 on C4 equatorial; C9 on C8 equatorial; C17 on C18 axial; C8 on C9 axial; C15 on C14 equatorial,0.00
2,H19-N1-C2-O3 10°; N1-C2-C4-N5 -10°; C2 on C4 equatorial; C9 on C8 equatorial; C17 on C18 axial; C8 on C9 equatorial; C15 on C14 axial,2.21
3,H19-N1-C2-O3 10°; N1-C2-C4-N5 -11°; C2 on C4 equatorial; C9 on C8 equatorial; C17 on C18 axial; C8 on C9 equatorial; C15 on C14 axial,3.16